Distorted molecules, computed positions (Å), displacements from the relaxed shape (Å), forces (meV/Å, ±9) and work on the way back, half of force times distance (meV). Atoms in the order of the SMILES, hydrogens last

## N#Cc1ccc(-c2cncs2)cc1

| atom | x (Å) | y (Å) | z (Å) | dx (Å) | dy (Å) | dz (Å) | Fx (meV/Å) | Fy (meV/Å) | Fz (meV/Å) | work (meV) |
| --- | --- | --- | --- | --- | --- | --- | --- | --- | --- | --- |
| N1 | 2.848 | 0.069 | -4.377 | 0.000 | 0.000 | 0.000 | -19 | 0 | 26 | 0 |
| C2 | 2.219 | 0.065 | -3.404 | 0.000 | 0.000 | 0.000 | 23 | 2 | -30 | 0 |
| C3 | 1.442 | 0.062 | -2.200 | 0.000 | 0.000 | 0.000 | 23 | -18 | -48 | 0 |
| C4 | 1.435 | 1.182 | -1.370 | 0.000 | 0.000 | 0.000 | -47 | 32 | 82 | 0 |
| C5 | 0.682 | 1.173 | -0.206 | 0.000 | 0.000 | 0.000 | 53 | 15 | -64 | 0 |
| C6 | -0.077 | 0.054 | 0.152 | 0.000 | 0.000 | 0.000 | -173 | -121 | 192 | 0 |
| C7 | -0.870 | 0.042 | 1.381 | 0.000 | 0.000 | 0.000 | 563 | 901 | -233 | 0 |
| C8 | -1.654 | -0.960 | 1.891 | 0.000 | 0.000 | 0.000 | 59 | -3312 | -2460 | 0 |
| N9 | -2.379 | -1.060 | 2.953 | -0.087 | -0.361 | -0.121 | 1131 | 7579 | 3645 | 1638 |
| C10 | -2.001 | 0.503 | 3.478 | 0.000 | 0.000 | 0.000 | -894 | -2890 | -670 | 0 |
| S11 | -0.943 | 1.389 | 2.456 | 0.000 | 0.000 | 0.000 | -1402 | -1904 | 825 | 0 |
| C12 | -0.061 | -1.063 | -0.693 | 0.000 | 0.000 | 0.000 | -7 | -58 | -28 | 0 |
| C13 | 0.689 | -1.063 | -1.855 | 0.000 | 0.000 | 0.000 | 13 | 18 | 0 | 0 |
| H14 | 2.016 | 2.052 | -1.638 | 0.000 | 0.000 | 0.000 | 1 | -5 | 4 | 0 |
| H15 | 0.689 | 2.048 | 0.430 | 0.000 | 0.000 | 0.000 | 14 | 18 | -16 | 0 |
| H16 | -1.799 | -1.925 | 1.432 | 0.000 | 0.000 | 0.000 | 747 | -145 | -1270 | 0 |
| H17 | -2.384 | 0.940 | 4.386 | 0.000 | 0.000 | 0.000 | -85 | -135 | 40 | 0 |
| H18 | -0.638 | -1.940 | -0.441 | 0.000 | 0.000 | 0.000 | 9 | 20 | 2 | 0 |
| H19 | 0.698 | -1.930 | -2.499 | 0.000 | 0.000 | 0.000 | -8 | 4 | 2 | 0 |

Sum of the work: 1638 meV. Energy above the relaxed shape: 2315 meV

## C=C[C@@H](C#N)C[C@@H](C=C)C(=O)OC

| atom | x (Å) | y (Å) | z (Å) | dx (Å) | dy (Å) | dz (Å) | Fx (meV/Å) | Fy (meV/Å) | Fz (meV/Å) | work (meV) |
| --- | --- | --- | --- | --- | --- | --- | --- | --- | --- | --- |
| C1 | -2.702 | -1.967 | -2.010 | 0.000 | 0.000 | 0.000 | -3347 | 453 | 345 | 0 |
| C2 | -1.445 | -1.978 | -1.787 | -0.063 | 0.041 | 0.077 | 5060 | -2064 | -3500 | 336 |
| C3 | -0.667 | -1.489 | -0.650 | 0.000 | 0.000 | 0.000 | -155 | 606 | 1201 | 0 |
| C4 | 0.186 | -2.532 | -0.065 | 0.000 | 0.000 | 0.000 | -73 | -96 | -111 | 0 |
| N5 | 0.885 | -3.335 | 0.389 | 0.000 | 0.000 | 0.000 | -16 | 51 | -3 | 0 |
| C6 | 0.179 | -0.256 | -1.014 | 0.000 | 0.000 | 0.000 | -15 | -27 | -44 | 0 |
| C7 | 0.975 | 0.311 | 0.151 | 0.000 | 0.000 | 0.000 | -37 | -26 | -10 | 0 |
| C8 | 1.902 | 1.438 | -0.234 | 0.000 | 0.000 | 0.000 | -6 | 6 | -6 | 0 |
| C9 | 1.963 | 2.014 | -1.433 | 0.000 | 0.000 | 0.000 | 5 | -3 | 22 | 0 |
| C10 | 0.051 | 0.816 | 1.246 | 0.000 | 0.000 | 0.000 | 8 | 0 | 5 | 0 |
| O11 | -1.134 | 0.997 | 1.129 | 0.000 | 0.000 | 0.000 | -7 | 10 | -6 | 0 |
| O12 | 0.730 | 1.056 | 2.374 | 0.000 | 0.000 | 0.000 | -8 | 4 | 18 | 0 |
| C13 | -0.064 | 1.574 | 3.450 | 0.000 | 0.000 | 0.000 | 17 | 4 | -31 | 0 |
| H14 | -3.179 | -2.326 | -2.912 | 0.000 | 0.000 | 0.000 | 209 | -4 | 47 | 0 |
| H15 | -3.338 | -1.564 | -1.234 | 0.000 | 0.000 | 0.000 | -379 | 19 | -36 | 0 |
| H16 | -0.754 | -2.427 | -2.649 | 0.000 | 0.000 | 0.000 | -1400 | 934 | 1784 | 0 |
| H17 | -1.403 | -1.200 | 0.100 | 0.000 | 0.000 | 0.000 | 162 | 145 | 344 | 0 |
| H18 | -0.505 | 0.497 | -1.402 | 0.000 | 0.000 | 0.000 | -7 | 21 | -5 | 0 |
| H19 | 0.872 | -0.528 | -1.811 | 0.000 | 0.000 | 0.000 | -7 | -19 | -19 | 0 |
| H20 | 1.586 | -0.476 | 0.602 | 0.000 | 0.000 | 0.000 | 3 | -2 | 3 | 0 |
| H21 | 2.548 | 1.790 | 0.561 | 0.000 | 0.000 | 0.000 | 1 | -7 | 3 | 0 |
| H22 | 1.336 | 1.708 | -2.256 | 0.000 | 0.000 | 0.000 | -13 | -11 | -19 | 0 |
| H23 | 2.659 | 2.818 | -1.617 | 0.000 | 0.000 | 0.000 | 10 | 12 | 0 | 0 |
| H24 | -0.853 | 0.873 | 3.704 | 0.000 | 0.000 | 0.000 | -10 | -14 | 9 | 0 |
| H25 | -0.507 | 2.524 | 3.165 | 0.000 | 0.000 | 0.000 | -3 | 5 | -3 | 0 |
| H26 | 0.620 | 1.701 | 4.279 | 0.000 | 0.000 | 0.000 | 8 | 1 | 14 | 0 |

Sum of the work: 336 meV. Energy above the relaxed shape: 356 meV

## N#C/C=C/C=N/c1cccs1

| atom | x (Å) | y (Å) | z (Å) | dx (Å) | dy (Å) | dz (Å) | Fx (meV/Å) | Fy (meV/Å) | Fz (meV/Å) | work (meV) |
| --- | --- | --- | --- | --- | --- | --- | --- | --- | --- | --- |
| N1 | 3.222 | -3.246 | -3.615 | -0.063 | -0.104 | 0.049 | -801 | 1557 | 3017 | -18 |
| C2 | 2.825 | -2.662 | -2.650 | -0.011 | -0.058 | 0.092 | 827 | -2294 | -5149 | 175 |
| C3 | 2.176 | -1.926 | -1.682 | -0.125 | 0.027 | -0.091 | 4789 | -1640 | 4959 | 547 |
| C4 | 1.091 | -1.224 | -1.716 | -0.095 | -0.021 | -0.074 | 1508 | 1778 | 7234 | 358 |
| C5 | 0.629 | -0.452 | -0.469 | -0.027 | 0.101 | -0.005 | 226 | -2038 | -1881 | 101 |
| N6 | -0.459 | 0.197 | -0.630 | -0.048 | 0.042 | -0.080 | -118 | 655 | 3340 | 117 |
| C7 | -0.981 | 0.752 | 0.652 | -0.052 | -0.024 | 0.083 | 6080 | -3413 | -1412 | 176 |
| C8 | -1.941 | 1.562 | 0.608 | 0.124 | 0.018 | 0.056 | -10548 | 4538 | -3370 | 707 |
| C9 | -2.526 | 2.076 | 1.800 | -0.131 | 0.004 | -0.025 | 7197 | -2611 | 2945 | 513 |
| C10 | -1.439 | 1.720 | 2.897 | 0.066 | 0.022 | 0.106 | -5903 | 2297 | -3917 | 377 |
| S11 | -0.263 | 0.794 | 2.302 | -0.009 | 0.093 | 0.127 | 1681 | -1926 | -1746 | 208 |
| H12 | 2.900 | -2.057 | -0.642 | 0.062 | 0.037 | 0.020 | -2517 | 724 | -2542 | 90 |
| H13 | 0.622 | -1.067 | -2.527 | -0.025 | -0.007 | 0.042 | -3676 | 1020 | -5656 | 76 |
| H14 | 1.112 | -0.648 | 0.516 | -0.087 | 0.047 | 0.041 | -79 | 214 | -842 | 9 |
| H15 | -2.723 | 1.667 | -0.500 | -0.099 | -0.039 | -0.144 | 2915 | -316 | 3382 | 382 |
| H16 | -3.306 | 2.683 | 2.064 | -0.056 | -0.016 | 0.045 | -1848 | 1260 | 17 | -42 |
| H17 | -1.645 | 1.952 | 3.888 | -0.131 | -0.002 | 0.051 | 268 | 197 | 1621 | -24 |

Sum of the work: 3753 meV. Energy above the relaxed shape: 4141 meV

## [SiH3]/C=C/C=C/C=C\C1CC1

| atom | x (Å) | y (Å) | z (Å) | dx (Å) | dy (Å) | dz (Å) | Fx (meV/Å) | Fy (meV/Å) | Fz (meV/Å) | work (meV) |
| --- | --- | --- | --- | --- | --- | --- | --- | --- | --- | --- |
| Si1 | 4.647 | -2.059 | 0.244 | 0.061 | 0.000 | 0.012 | -2198 | 1323 | 1133 | 60 |
| C2 | 2.796 | -2.279 | -0.154 | -0.005 | -0.024 | 0.059 | 1097 | 1554 | 198 | 16 |
| C3 | 1.883 | -1.268 | -0.172 | -0.040 | -0.034 | 0.005 | 5133 | 2251 | 1515 | 137 |
| C4 | 0.593 | -1.306 | -0.502 | 0.074 | 0.043 | 0.011 | -6662 | -3105 | -1730 | 323 |
| C5 | -0.334 | -0.269 | -0.458 | 0.007 | 0.044 | 0.004 | -900 | -6359 | -2157 | 147 |
| C6 | -1.687 | -0.498 | -0.870 | 0.058 | -0.064 | -0.073 | -1833 | 9729 | 2892 | 470 |
| C7 | -2.745 | 0.604 | -0.724 | -0.096 | 0.045 | 0.022 | 7737 | -3416 | 439 | 443 |
| C8 | -2.332 | 1.949 | -0.256 | 0.052 | -0.005 | 0.054 | -1280 | 952 | -1079 | 65 |
| C9 | -1.722 | 2.260 | 1.066 | 0.023 | 0.016 | 0.045 | -963 | -540 | -397 | 24 |
| C10 | -3.235 | 2.542 | 0.812 | -0.031 | 0.007 | 0.002 | 1879 | 817 | 348 | 26 |
| H11 | 5.449 | -2.432 | -0.857 | -0.012 | -0.008 | 0.043 | 794 | -193 | -1005 | 26 |
| H12 | 4.978 | -2.917 | 1.382 | 0.029 | 0.007 | 0.008 | 193 | -87 | 189 | -3 |
| H13 | 4.747 | -0.576 | 0.643 | -0.079 | 0.071 | 0.045 | 243 | -962 | -319 | 51 |
| H14 | 2.468 | -3.205 | -0.510 | 0.046 | 0.022 | 0.009 | -615 | -1545 | -365 | 33 |
| H15 | 2.245 | -0.206 | 0.086 | -0.016 | 0.039 | -0.037 | -314 | -1580 | -171 | 25 |
| H16 | 0.110 | -2.431 | -0.788 | -0.050 | -0.102 | 0.028 | 1416 | 3077 | 584 | 184 |
| H17 | -0.030 | 0.584 | -0.114 | -0.057 | -0.077 | 0.049 | 1485 | 5020 | 1706 | 194 |
| H18 | -2.014 | -1.357 | -1.151 | 0.060 | 0.056 | -0.024 | -1713 | -5478 | -1889 | 182 |
| H19 | -3.675 | 0.390 | -1.054 | -0.012 | 0.053 | 0.004 | -2891 | -418 | -875 | -5 |
| H20 | -2.067 | 2.650 | -1.072 | 0.077 | 0.003 | 0.036 | -197 | -455 | 509 | -1 |
| H21 | -1.420 | 1.416 | 1.638 | 0.074 | 0.020 | -0.001 | -167 | -499 | 595 | 11 |
| H22 | -1.011 | 3.054 | 1.114 | 0.053 | -0.025 | 0.027 | 31 | 594 | -60 | 7 |
| H23 | -3.915 | 1.864 | 1.297 | -0.003 | -0.012 | 0.007 | -156 | 52 | 12 | 0 |
| H24 | -3.480 | 3.612 | 0.782 | 0.035 | 0.046 | 0.048 | -120 | -732 | -73 | 21 |

Sum of the work: 2437 meV. Energy above the relaxed shape: 2515 meV